**Calculated tautomers (gas phase, 298.15 K, machine-learned potential, ±0.02 eV)**

tautomer A: tautomer B, ΔH (A to B) (eV), ΔG (A to B) (eV), B at equilibrium (%)
- C#CCN=C(O)CC: C#CCNC(=O)CC, -0.560, -0.610, >99
- C#CCNC(O)=CC: C#CCNC(=O)CC, -1.079, -1.116, >99
- CN(C)CN=C1C=CCC(S)=C1: CN(C)CNc1cccc(S)c1, -0.966, -0.971, >99
- CN(C)CN=C1C=CC=C(S)C1: CN(C)CNc1cccc(S)c1, -1.085, -1.084, >99
- CN(C)CN=C1C=CCC(=S)C1: CN(C)CNc1cccc(S)c1, -1.181, -1.193, >99
- CN(C)CN=C1CC=CC(=S)C1: CN(C)CNc1cccc(S)c1, -1.145, -1.154, >99
- C=C(O)C1CN(C(C)C)CCO1: CC(=O)C1CN(C(C)C)CCO1, -0.462, -0.482, >99
- CC(O)=C1CN(C(C)C)CCO1: CC(=O)C1CN(C(C)C)CCO1, -0.389, -0.394, >99
- CC=NOC(O)=CCCO: CC=NOC(=O)CCCO, -0.925, -0.912, >99
- C#Cc1nc(=N)cc[nH]1: C#Cc1nccc(N)n1, -0.731, -0.720, >99
- C#Cc1nccc(=N)[nH]1: C#Cc1nccc(N)n1, -0.633, -0.635, >99
- C#CC1=NC(=CC)C=CN1: C#Cc1nccc(CC)n1, -0.753, -0.718, >99
- C=C(O)OCOc1cccc(Br)c1: CC(=O)OCOc1cccc(Br)c1, -1.110, -1.137, >99
- OOC(O)=C1CC(F)CO1: O=C(OO)C1CC(F)CO1, -0.930, -0.889, >99